Electron affinities of radicals, calculated (isolated molecules, 298.15 K, machine-learned potential, ±2 kJ/mol):

radical	anion	electron affinity (kJ/mol)
[O]COCc1ccc([N+](=O)[O-])cc1	O=[N+]([O-])c1ccc(COC[O-])cc1	274
[O]B(O)COCc1ccccc1	[O-]B(O)COCc1ccccc1	314
[O]CCCOCOC(F)(F)F	[O-]CCCOCOC(F)(F)F	233
[O]CCOCBr	[O-]CCOCBr	242